Tautomeric equilibria (calculated, gas phase, 298.15 K, from a machine-learned potential, ±0.6 kcal/mol)

tautomer A,tautomer B,ΔH (A to B) (kcal/mol),ΔG (A to B) (kcal/mol),B at equilibrium (%)
CCN(C)C(=O)CCl,CCN(C)C(O)=CCl,19.7,20.3,<1
C=CC(C)(CO)c1nncnc1NO,C=CC(C)(CO)c1n[nH]cnc1=NO,0.8,-0.3,61
C=CC(C)(CO)c1nncnc1NO,C=CC(C)(CO)c1nnc[nH]c1=NO,1.4,0.5,31
C=CC(C)(CO)c1nncnc1NO,C=CC(C)(CO)C1=C(N=O)N=CNN1,38.8,37.6,<1
C=CC(C)(CO)c1nncnc1NO,C=CC(C)(CO)C1=C(N=O)NC=NN1,17.9,17.6,<1